# Calculated vibrations of CC#CC(=O)CC(=O)C(C)(C)C, C10H14O2 (isolated molecules, harmonic)

Harmonic vibrations (cm^-1): 14, 22, 41, 58, 89, 122, 162, 203, 226, 254, 267, 292, 303, 342, 354, 364, 374, 389, 455, 539, 562, 624, 638, 712, 815, 867, 947, 955, 961, 967, 1002, 1048, 1048, 1051, 1058, 1092, 1187, 1236, 1264, 1269, 1280, 1333, 1401, 1407, 1416, 1432, 1462, 1485, 1486, 1489, 1490, 1493, 1508, 1516, 1526, 1724, 1760, 2294, 3032, 3034, 3042, 3053, 3070, 3107, 3112, 3116, 3119, 3122, 3130, 3134, 3135, 3146
Zero-point energy: 568.4 kJ/mol
Entropy at 298.15 K (vibrations below 60 cm^-1 counted as 60): 500.9 J/(mol K)
Rotational constants (GHz): 1.324, 0.605, 0.504